# Reaction energies (calculated, isolated molecules, 298.15 K, machine-learned potential, ±2 kJ/mol)

reaction: type | heat of reaction (kJ/mol) | ΔG (kJ/mol)
C=CC=CCC(F)(F)F + water (O) ⇌ OCCC=CCC(F)(F)F: addition of water to the C=C bond | -24.0 | 23.4
C=CC=CCC(F)(F)F + hydrogen ([H][H]) ⇌ CCC=CCC(F)(F)F: hydrogenation of the C=C bond | -111.2 | -75.8
CC=C=CCl + bromine (BrBr) ⇌ CC(Br)C(Br)=CCl: addition of bromine to the C=C bond | -163.1 | -112.8
CC=C=CCl + hydrogen bromide (Br) ⇌ CC=CC(Cl)Br: addition of hydrogen bromide to the C=C bond | -114.4 | -68.9
FC1CCC2CCC2C1 + hydrogen ([H][H]) ⇌ CCC1CCC(F)CC1: opening of the four-membered ring with hydrogen | -149.7 | -120.1
FC1CCC2CCC2C1 + chlorine (ClCl) ⇌ FC1CC2CCC2CC1Cl + hydrogen chloride (Cl): chlorination of a saturated carbon | -127.4 | -124.3